Computed conformers of C[Si](C)(C)N(c1nccc(N)n1)[C@@H]1CNCOC1 (isolated molecules, atoms numbered as in the SMILES, hydrogens last, machine-learned potential, ±0.4 kJ/mol)

| conformer | shape | ΔE (kJ/mol) |
| --- | --- | --- |
| 1 | C1-Si2-N5-C6 -180°; Si2-N5-C6-N7 -1°; C9-C10-N11-H30 165°; Si2-N5-C13-C14 -114°; N5 on C13 equatorial | 0.00 |
| 2 | C1-Si2-N5-C6 -179°; Si2-N5-C6-N7 -179°; C9-C10-N11-H30 -165°; Si2-N5-C13-C14 -118°; N5 on C13 equatorial | 0.64 |
| 3 | C1-Si2-N5-C6 -171°; Si2-N5-C6-N7 -12°; C9-C10-N11-H30 165°; Si2-N5-C13-C14 50°; N5 on C13 equatorial | 8.29 |
| 4 | C1-Si2-N5-C6 178°; Si2-N5-C6-N7 177°; C9-C10-N11-H30 -165°; Si2-N5-C13-C14 60°; N5 on C13 equatorial | 9.44 |